Computed conformers of Nc1scnc1/C=N/[C@@H]1C[C@@H]2CCO[C@]23CCC[C@@H]3N1 (gas phase, atoms numbered as in the SMILES, hydrogens last, from a machine-learned potential, ±0.1 kcal/mol):

conformer: shape | ΔE (kcal/mol)
1: H21-N1-C2-S3 -29°; N5-C6-C7-N8 179°; C7-N8-C9-C10 -115°; N8 on C9 equatorial; C12 on C11 equatorial; O14 on C15 equatorial; C16 on C15 axial; C18 on C19 equatorial; hydrogen bond N1-H···N8 2.04 Å | 0.00
2: H21-N1-C2-S3 -171°; N5-C6-C7-N8 179°; C7-N8-C9-C10 106°; N8 on C9 equatorial; C12 on C11 equatorial; O14 on C15 equatorial; C16 on C15 axial; C18 on C19 equatorial; hydrogen bond N1-H···N8 2.06 Å | 0.70
3: H21-N1-C2-S3 -33°; N5-C6-C7-N8 180°; C7-N8-C9-C10 -110°; N8 on C9 equatorial; C12 on C11 equatorial; O14 on C15 equatorial; C16 on C15 axial; C18 on C19 equatorial; hydrogen bond N1-H···N8 2.07 Å | 1.17